**Computed conformers (isolated molecules, atoms numbered as in the SMILES, hydrogens last, ±0.1 kcal/mol)**

C=C(CN)CO/C=C\C1CC1:

conformer	shape	ΔE (kcal/mol)
1	C1-C2-C3-N4 3°; C2-C3-N4-H16 56°; C1-C2-C5-O6 131°; C2-C5-O6-C7 -67°; C5-O6-C7-C8 146°	0.00
2	C1-C2-C3-N4 -7°; C2-C3-N4-H16 -70°; C1-C2-C5-O6 -130°; C2-C5-O6-C7 66°; C5-O6-C7-C8 -170°	0.16
3	C1-C2-C3-N4 6°; C2-C3-N4-H16 -176°; C1-C2-C5-O6 -125°; C2-C5-O6-C7 66°; C5-O6-C7-C8 -154°	0.23
4	C1-C2-C3-N4 -127°; C2-C3-N4-H16 51°; C1-C2-C5-O6 -135°; C2-C5-O6-C7 -175°; C5-O6-C7-C8 -163°	0.76
5	C1-C2-C3-N4 -101°; C2-C3-N4-H16 59°; C1-C2-C5-O6 132°; C2-C5-O6-C7 178°; C5-O6-C7-C8 -168°	1.76

CSBC[N+](=O)[O-]:

conformer	shape	ΔE (kcal/mol)
1	C1-S2-B3-C4 180°; S2-B3-C4-N5 -1°; B3-C4-N5-O6 87°	0.00
2	C1-S2-B3-C4 176°; S2-B3-C4-N5 162°; B3-C4-N5-O6 -86°	0.43
3	C1-S2-B3-C4 -176°; S2-B3-C4-N5 -160°; B3-C4-N5-O6 85°	0.55